Tautomeric equilibria, calculated (gas phase, 298.15 K, ±1.7 to 4 kJ/mol)

| tautomer A | tautomer B | ΔH (A to B) (kJ/mol) | ΔG (A to B) (kJ/mol) |
| --- | --- | --- | --- |
| N=C(O)c1nc(-c2ccccc2)cs1 | NC(=O)c1nc(-c2ccccc2)cs1 | -52 | -54 |
| O=[N+]([O-])OOC(O)=CCc1ccccc1 | O=C(CCc1ccccc1)OO[N+](=O)[O-] | -97 | -96 |
| CS(=O)(=O)c1nc(C(=O)O)c(NC(O)=C2N=NN=N2)cc1B(O)O | CS(=O)(=O)c1nc(C(=O)O)c(NC(=O)c2nnn[nH]2)cc1B(O)O | -109 | -110 |
| CS(=O)(=O)C1=NC(C(=O)O)C(=NC(=O)c2nn[nH]n2)C=C1B(O)O | CS(=O)(=O)c1nc(C(=O)O)c(NC(=O)c2nnn[nH]2)cc1B(O)O | -170 | -167 |
| CS(=O)(=O)C1=NC(C(=O)O)C(=NC(=O)c2nnn[nH]2)C=C1B(O)O | CS(=O)(=O)c1nc(C(=O)O)c(NC(=O)c2nnn[nH]2)cc1B(O)O | -179 | -177 |
| N=C(O)c1cccc(NC(O)=CO)c1 | NC(=O)c1cccc(NC(=O)CO)c1 | -152 | -154 |
| N=C(O)c1cccc(NC(O)C=O)c1 | NC(=O)c1cccc(NC(=O)CO)c1 | -119 | -121 |
| NC(=O)c1cccc(NC(O)C=O)c1 | NC(=O)c1cccc(NC(=O)CO)c1 | -73 | -74 |
| NC(=O)c1cccc(NC(O)=CO)c1 | NC(=O)c1cccc(NC(=O)CO)c1 | -97 | -97 |
| OC=C(C=Cc1ccncc1)C1CC1 | O=CC(C=Cc1ccncc1)C1CC1 | 1 | -3 |
| O=CC(=CC=C1C=CNC=C1)C1CC1 | O=CC(C=Cc1ccncc1)C1CC1 | -32 | -33 |
| CS(=O)(=O)CN=C(O)OCCc1ccccc1 | CS(=O)(=O)CNC(=O)OCCc1ccccc1 | -69 | -72 |
| C#CC1=CN=CC(=S)C1 | C#Cc1cncc(S)c1 | -110 | -110 |
| C=CCC=C(O)C=CF | C=CCCC(=O)C=CF | -38 | -41 |
| CC(CCO)c1cn[nH]n1 | CC(CCO)c1c[nH]nn1 | 11 | 14 |
| CC(CCO)c1cnn[nH]1 | CC(CCO)c1c[nH]nn1 | 2 | 2 |
| C=CC(O)OC(=O)CNC(=C)O | C=CC(O)OC(=O)CNC(C)=O | -107 | -111 |
| C=CC(O)OC(O)=CN=C(C)O | C=CC(O)OC(=O)CNC(C)=O | -137 | -139 |
| C=CC(O)OC(O)=CNC(C)=O | C=CC(O)OC(=O)CNC(C)=O | -86 | -91 |
| C=CC(O)OC(O)=CNC(=C)O | C=CC(O)OC(=O)CNC(C)=O | -219 | -221 |
| CCc1ccccc1N=C(C)O | CCc1ccccc1NC(C)=O | -35 | -36 |
| C=C(O)Nc1ccccc1CC | CCc1ccccc1NC(C)=O | -101 | -104 |
| Cc1cccc(N=C(O)CC2CC2)c1 | Cc1cccc(NC(=O)CC2CC2)c1 | -48 | -49 |
| Cc1cccc(NC(O)=CC2CC2)c1 | Cc1cccc(NC(=O)CC2CC2)c1 | -96 | -96 |